Computed conformers (isolated molecules, atoms numbered as in the SMILES, hydrogens last, machine-learned potential, ±0.004 eV)

CO[C@@]1(O[C@@H](C)CCO)C[C@@H]1N(C)C

| conformer | shape | ΔE (eV) |
| --- | --- | --- |
| 1 | C1-O2-C3-O4 -70°; O2-C3-O4-C5 -62°; C3-O4-C5-C6 89°; O4-C5-C7-C8 78°; C5-C7-C8-O9 -70°; hydrogen bond O9-H···N12 1.90 Å | 0.000 |
| 2 | C1-O2-C3-O4 67°; O2-C3-O4-C5 72°; C3-O4-C5-C6 128°; O4-C5-C7-C8 -61°; C5-C7-C8-O9 65°; hydrogen bond O9-H···O4 1.97 Å | 0.074 |
| 3 | C1-O2-C3-O4 66°; O2-C3-O4-C5 92°; C3-O4-C5-C6 116°; O4-C5-C7-C8 71°; C5-C7-C8-O9 -179° | 0.186 |
| 4 | C1-O2-C3-O4 65°; O2-C3-O4-C5 75°; C3-O4-C5-C6 137°; O4-C5-C7-C8 -61°; C5-C7-C8-O9 -81° | 0.195 |
| 5 | C1-O2-C3-O4 66°; O2-C3-O4-C5 73°; C3-O4-C5-C6 130°; O4-C5-C7-C8 179°; C5-C7-C8-O9 -173° | 0.206 |

Cc1nnnc(F)c1Cc1snc2cccc(Cl)c12

| conformer | shape | ΔE (eV) |
| --- | --- | --- |
| 1 | C6-C8-C9-C10 96°; C8-C9-C10-S11 -8° | 0.000 |
| 2 | C6-C8-C9-C10 103°; C8-C9-C10-S11 -51° | 0.034 |
| 3 | C6-C8-C9-C10 136°; C8-C9-C10-S11 118° | 0.037 |
| 4 | C6-C8-C9-C10 38°; C8-C9-C10-S11 -113° | 0.049 |

Cc1ccc(COC(=O)CC2CC2)cc1

| conformer | shape | ΔE (eV) |
| --- | --- | --- |
| 1 | C4-C5-C6-O7 79°; C5-C6-O7-C8 82°; C6-O7-C8-O9 7°; O7-C8-C10-C11 69°; C8-C10-C11-C12 75° | 0.000 |
| 2 | C4-C5-C6-O7 76°; C5-C6-O7-C8 81°; C6-O7-C8-O9 7°; O7-C8-C10-C11 69°; C8-C10-C11-C12 145° | 0.001 |
| 3 | C4-C5-C6-O7 82°; C5-C6-O7-C8 84°; C6-O7-C8-O9 5°; O7-C8-C10-C11 -166°; C8-C10-C11-C12 159° | 0.007 |
| 4 | C4-C5-C6-O7 80°; C5-C6-O7-C8 85°; C6-O7-C8-O9 2°; O7-C8-C10-C11 174°; C8-C10-C11-C12 -87° | 0.008 |
| 5 | C4-C5-C6-O7 -85°; C5-C6-O7-C8 -87°; C6-O7-C8-O9 -2°; O7-C8-C10-C11 178°; C8-C10-C11-C12 87° | 0.011 |

COC(=O)Nc1nc([N+](=O)[O-])c2nnc(Br)nc2n1

| conformer | shape | ΔE (eV) |
| --- | --- | --- |
| 1 | C1-O2-C3-O4 0°; O2-C3-N5-C6 180°; C3-N5-C6-N7 180°; N7-C8-N9-O10 91° | 0.000 |
| 2 | C1-O2-C3-O4 0°; O2-C3-N5-C6 -180°; C3-N5-C6-N7 -1°; N7-C8-N9-O10 91° | 0.008 |
| 3 | C1-O2-C3-O4 1°; O2-C3-N5-C6 1°; C3-N5-C6-N7 179°; N7-C8-N9-O10 91° | 0.009 |
| 4 | C1-O2-C3-O4 0°; O2-C3-N5-C6 -1°; C3-N5-C6-N7 0°; N7-C8-N9-O10 90° | 0.032 |